Computed reaction enthalpies from bond strengths (isolated molecules, 298.15 K, bond dissociation enthalpies in kJ/mol, ±2 kJ/mol)

COC1CCN(C)C1 + water, O -> CN1CCC(O)C1 + methanol, CO: ΔH 15.5 kJ/mol
  broken: C-O in COC1CCN(C)C1 354.9, O-H in water, O 496.4
  formed: C-O in CN1CCC(O)C1 397.7, O-H in methanol, CO 438.1

COC1CCN(O)C1 + hydrogen bromide, Br -> bromomethane, CBr + OC1CCN(O)C1: ΔH -25.1 kJ/mol
  broken: C-O in COC1CCN(O)C1 339.3, Br-H in hydrogen bromide, Br 364.7
  formed: C-Br in bromomethane, CBr 293.5, O-H in OC1CCN(O)C1 435.6

COC1CCN(c2ccccc2)C1 + chlorine, ClCl -> hydrogen chloride, Cl + COC1CCN(c2ccccc2Cl)C1: ΔH -108.2 kJ/mol
  broken: H-C in COC1CCN(c2ccccc2)C1 470.0, Cl-Cl in chlorine, ClCl 242.0
  formed: H-Cl in hydrogen chloride, Cl 431.1, C-Cl in COC1CCN(c2ccccc2Cl)C1 389.1